**Calculated geometry (gas phase, Å, at the energy minimum)**

19
C5H10O3S
H 2.56 1.58 0.53
O 0.05 1.46 0.96
H -0.90 -0.87 1.83
H -1.77 -2.71 -0.52
C 2.69 1.23 -0.49
H -2.36 -2.82 1.21
H 3.49 1.78 -0.97
C -0.07 0.91 -0.33
C -1.05 -1.10 0.79
S 1.20 1.56 -1.46
C 0.00 -0.60 -0.16
H 0.99 -0.87 0.22
C -1.91 -2.22 0.43
H -1.95 0.72 -0.66
H 2.94 0.17 -0.49
O -2.41 -0.88 0.35
O -1.25 1.32 -0.95
H -0.11 2.41 0.86
H -0.12 -1.05 -1.15

Structure: CSC(O)(O)C[C@@H]1CO1